Distorted molecules, calculated positions (Å) and forces (eV/Å, ±0.009). Atoms in the order of the SMILES, hydrogens last

C=C(Cl)CO/C=C/[SiH3]

Energy above the relaxed shape: 1.284 eV

atom x y z Fx Fy Fz
C1 1.021 -3.284 -0.056 0.426 2.233 -5.289
C2 0.622 -2.458 0.818 -2.388 1.601 4.830
Cl3 0.273 -3.122 2.505 0.463 0.585 -1.079
C4 0.132 -1.027 0.777 0.646 -1.888 -1.188
O5 0.351 -0.643 -0.567 0.186 -1.134 0.560
C6 0.028 0.593 -0.795 0.039 3.335 -4.866
C7 -0.520 1.538 -0.027 0.911 1.585 -4.217
Si8 -0.791 3.293 -0.633 -1.198 -1.982 -0.559
H9 1.258 -4.240 0.121 0.750 -3.232 0.652
H10 1.076 -2.870 -1.124 0.146 -0.798 1.655
H11 -0.920 -0.966 1.027 -0.173 -0.020 0.142
H12 0.727 -0.425 1.418 0.375 0.575 0.739
H13 0.245 0.906 -1.960 -0.436 -1.074 2.966
H14 -0.678 1.340 0.912 -1.027 -1.097 5.227
H15 0.014 4.216 0.041 0.901 1.112 0.832
H16 -0.487 3.253 -2.046 0.289 0.138 -0.619
H17 -2.219 3.674 -0.548 0.090 0.064 0.214

C=C[C@H](S)S/C=C/c1ccncc1

Energy above the relaxed shape: 0.260 eV

atom x y z Fx Fy Fz
C1 -0.825 -2.517 -2.387 -0.018 0.032 -0.011
C2 -1.269 -1.364 -2.886 -0.002 -0.005 0.008
C3 -2.286 -0.519 -2.195 -0.068 0.072 -0.092
S4 -3.654 -0.211 -3.344 -0.056 -0.017 -0.017
S5 -1.588 1.099 -1.725 0.609 -0.658 0.381
C6 -0.376 0.506 -0.556 -2.220 5.644 1.944
C7 -0.082 1.334 0.519 0.119 -1.806 -1.428
C8 0.970 1.001 1.480 -0.028 0.125 0.048
C9 1.897 -0.028 1.292 0.040 -0.014 0.040
C10 2.842 -0.277 2.276 0.001 -0.046 -0.065
N11 2.941 0.414 3.416 0.002 0.028 0.030
C12 2.063 1.403 3.586 -0.034 0.014 -0.007
C13 1.077 1.732 2.664 0.044 -0.004 0.047
H14 -1.210 -2.909 -1.454 -0.002 -0.006 0.006
H15 -0.074 -3.097 -2.901 0.009 -0.016 -0.011
H16 -0.880 -0.971 -3.819 -0.006 -0.001 0.008
H17 -2.657 -1.015 -1.301 0.003 0.002 -0.004
H18 -4.316 0.636 -2.545 0.009 -0.010 -0.011
H19 0.073 -0.364 -0.747 1.702 -3.226 -0.682
H20 -0.625 2.254 0.704 -0.100 -0.128 -0.204
H21 1.903 -0.623 0.390 0.006 0.009 0.005
H22 3.567 -1.071 2.140 -0.024 0.017 0.004
H23 2.149 1.964 4.508 0.011 0.000 0.009
H24 0.396 2.547 2.868 0.001 -0.005 -0.002

C=C/C=C(/NC(C)=O)C(=O)CC#N

Energy above the relaxed shape: 1.159 eV

atom x y z Fx Fy Fz
C1 -1.982 1.108 -3.467 0.019 -0.012 0.047
C2 -1.807 0.895 -2.154 0.015 0.012 -0.045
C3 -0.506 0.562 -1.614 -0.051 0.045 -0.051
C4 -0.190 0.324 -0.324 0.178 -0.144 -0.155
N5 1.102 -0.126 0.003 2.236 -3.153 -3.236
C6 1.745 0.227 1.157 0.275 -0.267 -0.166
C7 3.082 -0.426 1.368 0.027 0.006 0.024
O8 1.232 0.982 1.963 -0.098 0.025 -0.050
C9 -1.205 0.397 0.768 -0.053 -0.005 0.031
O10 -2.087 1.224 0.763 0.047 -0.029 -0.004
C11 -1.188 -0.637 1.898 0.001 -0.001 -0.021
C12 -0.566 -1.916 1.571 -0.008 0.033 0.010
N13 -0.068 -2.925 1.306 0.010 -0.035 -0.006
H14 -2.952 1.361 -3.867 -0.008 0.001 -0.011
H15 -1.155 1.041 -4.161 -0.009 0.002 0.004
H16 -2.639 0.986 -1.472 -0.013 0.007 0.011
H17 0.295 0.460 -2.341 -0.007 -0.029 0.025
H18 1.698 -0.952 -0.815 -2.567 3.531 3.554
H19 3.616 -0.580 0.432 -0.003 0.011 0.018
H20 3.673 0.192 2.035 0.006 -0.003 0.011
H21 2.922 -1.399 1.834 -0.001 0.003 -0.002
H22 -0.658 -0.188 2.738 0.000 0.001 0.009
H23 -2.224 -0.797 2.187 0.005 0.000 0.004

O=P(O)(O)c1ccc(Cl)o1

Energy above the relaxed shape: 5.849 eV

atom x y z Fx Fy Fz
O1 -1.933 0.740 -1.761 0.870 -0.769 -1.403
P2 -0.703 1.081 -1.065 -1.620 5.776 4.693
O3 -1.198 2.119 0.259 -4.841 -2.022 0.204
O4 0.393 2.245 -1.456 6.155 -18.775 3.717
C5 0.069 -0.165 -0.113 1.088 2.808 -0.339
C6 -0.157 -1.450 -0.343 2.009 -2.360 2.934
C7 0.763 -2.199 0.673 -2.198 6.922 -2.294
C8 1.444 -1.104 1.201 -6.964 -0.761 -4.283
Cl9 2.683 -1.147 2.003 9.221 -0.678 6.436
O10 1.083 0.213 0.928 -3.239 -3.833 -3.555
H11 -2.384 1.914 0.593 5.615 0.628 -1.836
H12 0.107 2.946 -1.650 -6.893 15.967 -4.312
H13 -0.880 -1.859 -1.018 -0.060 -0.002 -0.262
H14 1.039 -3.165 0.618 0.857 -2.903 0.300

C#C[C@H](CC=C)N=O

Energy above the relaxed shape: 0.292 eV

atom x y z Fx Fy Fz
C1 -2.136 -0.252 1.924 0.023 0.003 -0.013
C2 -1.444 0.264 1.084 -0.465 0.121 0.121
C3 -0.598 0.911 0.092 -0.686 -0.247 0.450
C4 0.752 0.247 0.101 2.443 2.694 -3.483
C5 0.778 -1.138 -0.365 -0.475 -1.118 0.391
C6 1.362 -1.619 -1.462 0.015 0.251 0.043
N7 -0.412 2.351 0.519 0.122 0.003 0.008
O8 -0.670 3.129 -0.361 -0.014 -0.060 0.017
H9 -2.751 -0.708 2.661 0.011 -0.010 -0.001
H10 -1.067 0.909 -0.892 0.102 -0.047 -0.033
H11 1.268 0.422 1.014 0.117 -0.136 1.043
H12 1.400 0.875 -0.689 -1.178 -1.155 1.522
H13 0.238 -1.807 0.295 0.000 -0.321 -0.107
H14 1.905 -0.972 -2.139 0.001 0.018 0.009
H15 1.315 -2.669 -1.708 -0.018 0.005 0.034

OB(O)[C@H](c1ccccc1)C1CCC1

Energy above the relaxed shape: 0.544 eV

atom x y z Fx Fy Fz
O1 2.474 0.037 -0.963 -1.037 -1.326 0.124
B2 1.463 -0.933 -0.826 2.786 0.215 -0.392
O3 1.942 -2.209 -0.891 -4.262 -0.004 0.912
C4 -0.039 -0.636 -0.610 -0.758 -0.792 -0.676
C5 -0.331 0.787 -0.895 -0.450 1.565 0.872
C6 0.018 1.809 0.020 1.156 -1.513 0.764
C7 -0.224 3.147 -0.217 0.651 -0.284 1.243
C8 -0.860 3.522 -1.334 -1.645 0.436 -2.828
C9 -1.268 2.534 -2.261 -0.051 0.915 -0.365
C10 -1.011 1.202 -2.046 -0.139 -1.124 -0.193
C11 -0.542 -1.132 0.757 0.182 0.318 -0.686
C12 0.330 -0.908 1.997 -0.898 0.775 1.403
C13 -0.248 -2.257 2.536 1.349 0.035 -0.417
C14 -0.577 -2.645 1.083 1.919 0.875 -0.008
H15 2.089 0.900 -0.935 -0.194 0.887 -0.007
H16 2.805 -2.325 -1.121 3.573 -0.093 -0.828
H17 -0.594 -1.201 -1.392 0.321 -0.009 0.407
H18 0.590 1.529 0.940 -0.677 0.231 -0.860
H19 0.105 3.880 0.484 0.153 0.315 0.458
H20 -1.109 4.559 -1.581 0.273 -0.353 0.305
H21 -1.759 2.817 -3.194 0.053 0.063 0.415
H22 -1.372 0.435 -2.761 0.348 0.620 0.433
H23 -1.514 -0.673 0.908 -0.295 -0.088 0.206
H24 0.106 0.006 2.629 0.388 -0.986 -0.795
H25 1.398 -0.952 1.780 -0.053 -0.124 0.066
H26 0.459 -2.880 3.069 0.019 -0.215 0.130
H27 -1.124 -2.126 3.130 -0.619 0.237 0.377
H28 -1.462 -3.163 0.913 -1.575 -0.883 -0.395
H29 0.274 -3.165 0.595 -0.519 0.309 0.334